Reaction energies (calculated, isolated molecules, 298.15 K, ±3 kJ/mol)

reaction: type | reaction enthalpy (kJ/mol) | ΔG (kJ/mol) | log10 K
COC(=O)C=CC(N)=O + methane (C) -> C=CC(=O)OC + acetamide (CC(N)=O): exchange of groups with methane | 18 | 7 | -1.2
COC(=O)C=CC(N)=O + hydrogen ([H][H]) -> COC(=O)CCC(N)=O: hydrogenation of the C=C bond | -126 | -86 | 15.1
COC(=O)C=CC(N)=O + chlorine (ClCl) -> NC(=O)C=CC(=O)OCCl + hydrogen chloride (Cl): chlorination of a saturated carbon | -116 | -113 | 19.7
COC(=O)C=CC(N)=O + hydrogen chloride (Cl) -> COC(=O)CC(Cl)C(N)=O: addition of hydrogen chloride to the C=C bond | -56 | -7 | 1.3
COC(=O)C=CC(N)=O + hydrogen bromide (Br) -> COC(=O)C(Br)CC(N)=O: addition of hydrogen bromide to the C=C bond | -60 | -13 | 2.3
COC(=O)C=CC(N)=O + water (O) -> COC(=O)C(O)CC(N)=O: addition of water to the C=C bond | -46 | 4 | -0.7
COC(=O)C=CC(N)=O + hydrogen chloride (Cl) -> COC(=O)C(Cl)CC(N)=O: addition of hydrogen chloride to the C=C bond | -49 | -3 | 0.5
COC(=O)C=CC(N)=O + water (O) -> COC(=O)CC(O)C(N)=O: addition of water to the C=C bond | -59 | -8 | 1.4
CCC(O)C=CC=O + water (O) -> CCC(O)CC(O)C=O: addition of water to the C=C bond | -41 | 11 | -1.9
CCC(O)C=CC=O -> CC=CC=CC=O + water (O): loss of water | 17 | -29 | 5.1
CCC(O)C=CC=O + methylamine (CN) -> CCC(O)C=CC=NC + water (O): imine formation with methylamine | -22 | -15 | 2.7
CCC(O)C=CC=O + methanol (CO) -> CCC(O)C=CC(O)OC: addition of methanol to the carbonyl group | -34 | 19 | -3.4
CCC(O)C=CC=O + hydroxylamine (NO) -> CCC(O)C=CC=NO + water (O): oxime formation | -59 | -52 | 9.2
CCC(O)C=CC=O + chlorine (ClCl) -> O=CC=CC(O)CCCl + hydrogen chloride (Cl): chlorination of a saturated carbon | -123 | -119 | 20.8
CCC(O)C=CC=O + hydrogen chloride (Cl) -> CCC(O)CC(Cl)C=O: addition of hydrogen chloride to the C=C bond | -50 | -5 | 0.8
CCC(O)C=CC=O + hydrogen chloride (Cl) -> CCC(O)C(Cl)CC=O: addition of hydrogen chloride to the C=C bond | -52 | -3 | 0.5